One bond to hydrogen stretched or pressed, computed positions (Å) and forces (eV/Å, ±0.009). Atoms in the order of the SMILES, hydrogens last

molecule,bond,relaxed length (Å),length (Å),"force on H, away from its neighbour (eV/Å)",energy above the relaxed shape (eV)
CSCCC=O,C3–H11,1.089,0.958,6.429,0.370
C[Si](C)(C)O/C=C/B(O)O,C1–H13,1.091,1.418,-4.473,0.989
O=[N+]([O-])C[C@@H](O)[C@H](O)c1ccc(C(F)(F)F)cc1,C4–H20,1.085,1.302,-4.142,0.549
COC(=O)[C@@H]1C=C1c1ccncc1,C1–H14,1.087,1.000,3.773,0.151

CSCCC=O

{"atoms": ["C", "S", "C", "C", "C", "O", "H", "H", "H", "H", "H", "H", "H", "H"],
 "positions": [[1.655, 1.016, 1.306], [1.646, -0.71, 0.792], [-0.089, -0.883, 0.33], [-0.446, -0.173, -0.962], [-1.88, -0.365, -1.371], [-2.687, -1.005, -0.744], [0.924, 1.182, 2.094], [1.463, 1.689, 0.473], [2.649, 1.222, 1.696], [-0.716, -0.533, 1.15], [-0.246, -1.824, 0.243], [0.187, -0.521, -1.784], [-0.269, 0.905, -0.894], [-2.17, 0.126, -2.318]],
 "forces": [[0.051, -0.01, -0.016], [0.021, 0.068, 0.031], [0.928, 6.075, 0.594], [0.01, 0.108, -0.007], [0.037, 0.023, -0.039], [-0.017, -0.026, 0.033], [-0.012, 0.0, 0.013], [0.001, -0.011, 0.006], [-0.023, 0.005, -0.009], [0.032, 0.097, -0.006], [-1.018, -6.319, -0.601], [-0.003, -0.001, 0.005], [-0.006, -0.008, -0.019], [-0.003, 0.0, 0.015]]}

C[Si](C)(C)O/C=C/B(O)O

{"atoms": ["C", "Si", "C", "C", "O", "C", "C", "B", "O", "O", "H", "H", "H", "H", "H", "H", "H", "H", "H", "H", "H", "H", "H"],
 "positions": [[-0.997, -1.776, 1.391], [-1.273, 0.009, 0.95], [-2.456, 0.153, -0.476], [-1.827, 0.999, 2.413], [0.187, 0.693, 0.513], [0.953, 0.225, -0.494], [2.12, 0.776, -0.851], [2.94, 0.176, -2.013], [2.469, -0.922, -2.676], [4.143, 0.689, -2.43], [-0.647, -2.352, 0.533], [-0.254, -1.869, 2.184], [-2.201, -2.372, 1.845], [-2.087, -0.379, -1.354], [-3.43, -0.268, -0.22], [-2.603, 1.198, -0.756], [-1.108, 0.922, 3.228], [-2.792, 0.647, 2.779], [-1.929, 2.053, 2.152], [0.576, -0.648, -1.021], [2.45, 1.645, -0.291], [3.072, -1.194, -3.371], [4.415, 1.457, -1.93]],
 "forces": [[-3.102, -1.504, 1.171], [-0.313, 0.027, 0.089], [-0.001, 0.013, -0.007], [0.021, -0.003, -0.01], [0.003, -0.063, 0.03], [0.04, 0.003, -0.024], [-0.025, -0.002, 0.008], [0.049, 0.039, 0.0], [-0.001, -0.038, -0.029], [-0.036, -0.033, -0.012], [-0.234, -0.172, 0.072], [-0.226, -0.152, 0.128], [3.799, 1.874, -1.437], [-0.005, 0.001, -0.009], [0.025, 0.001, 0.005], [0.009, -0.018, 0.001], [-0.005, 0.002, 0.002], [0.01, -0.006, -0.007], [0.003, 0.005, -0.002], [-0.003, -0.002, -0.008], [0.001, -0.004, -0.002], [-0.012, 0.014, 0.017], [0.005, 0.019, 0.021]]}

O=[N+]([O-])C[C@@H](O)[C@H](O)c1ccc(C(F)(F)F)cc1

{"atoms": ["O", "N", "O", "C", "C", "O", "C", "O", "C", "C", "C", "C", "C", "F", "F", "F", "C", "C", "H", "H", "H", "H", "H", "H", "H", "H", "H", "H"],
 "positions": [[-3.376, 0.581, -2.145], [-2.929, -0.183, -1.292], [-3.424, -0.362, -0.197], [-1.689, -0.942, -1.643], [-0.616, -0.034, -2.224], [-0.96, 0.461, -3.502], [-0.215, 1.131, -1.303], [0.738, 1.917, -1.983], [0.386, 0.633, -0.018], [1.721, 0.235, 0.02], [2.27, -0.277, 1.187], [1.48, -0.392, 2.327], [2.047, -0.99, 3.58], [1.557, -0.404, 4.677], [1.754, -2.296, 3.677], [3.378, -0.885, 3.632], [0.15, 0.008, 2.304], [-0.392, 0.524, 1.134], [-1.994, -1.675, -2.386], [-1.301, -1.527, -0.547], [0.271, -0.655, -2.366], [-1.873, 0.772, -3.445], [-1.109, 1.728, -1.077], [0.433, 1.977, -2.895], [2.332, 0.351, -0.865], [3.307, -0.576, 1.217], [-0.455, -0.069, 3.196], [-1.424, 0.848, 1.122]],
 "forces": [[0.038, -0.003, -0.054], [0.057, -0.126, 0.244], [-0.065, 0.043, -0.004], [1.128, -1.625, 3.03], [0.079, -0.041, 0.171], [-0.025, -0.025, -0.001], [-0.02, -0.009, -0.002], [-0.002, 0.003, -0.01], [0.005, 0.011, 0.048], [0.016, 0.011, -0.055], [-0.026, -0.009, 0.036], [0.027, -0.001, -0.034], [0.021, -0.019, 0.033], [-0.007, 0.006, 0.0], [0.009, 0.013, -0.009], [-0.023, -0.005, -0.012], [-0.007, 0.008, -0.004], [0.013, 0.017, -0.009], [0.029, -0.102, 0.106], [-1.234, 1.854, -3.492], [-0.011, -0.001, -0.006], [-0.01, 0.011, -0.009], [0.013, -0.008, 0.002], [0.003, 0.002, 0.001], [-0.011, -0.002, 0.021], [0.011, -0.001, 0.0], [-0.006, 0.0, 0.008], [-0.003, -0.003, 0.0]]}

COC(=O)[C@@H]1C=C1c1ccncc1

{"atoms": ["C", "O", "C", "O", "C", "C", "C", "C", "C", "C", "N", "C", "C", "H", "H", "H", "H", "H", "H", "H", "H", "H"],
 "positions": [[3.836, -1.468, -0.028], [2.466, -1.822, -0.237], [1.737, -0.875, -0.852], [2.182, 0.188, -1.203], [0.322, -1.314, -1.023], [-0.491, -0.667, -2.114], [-0.752, -0.268, -0.913], [-1.448, 0.545, 0.055], [-2.43, 1.458, -0.331], [-3.066, 2.203, 0.651], [-2.795, 2.101, 1.956], [-1.851, 1.228, 2.313], [-1.155, 0.433, 1.411], [4.291, -1.307, -0.904], [3.906, -0.568, 0.578], [4.281, -2.313, 0.486], [0.123, -2.336, -0.719], [-0.634, -0.633, -3.176], [-2.688, 1.584, -1.373], [-3.832, 2.918, 0.38], [-1.641, 1.16, 3.372], [-0.399, -0.261, 1.751]],
 "forces": [[-1.547, -0.55, 3.187], [-0.111, -0.037, 0.009], [-0.004, -0.037, 0.017], [0.024, 0.037, -0.011], [0.02, -0.031, 0.012], [-0.011, 0.016, 0.007], [-0.019, 0.011, -0.001], [-0.024, 0.015, -0.014], [0.016, -0.007, 0.026], [-0.003, -0.004, -0.031], [0.003, 0.008, 0.018], [0.003, -0.001, -0.012], [0.001, -0.007, 0.001], [1.692, 0.6, -3.319], [-0.02, -0.029, 0.068], [-0.032, 0.02, 0.048], [0.004, 0.003, 0.0], [0.006, -0.001, -0.015], [-0.004, -0.001, -0.009], [0.009, -0.008, 0.008], [-0.006, 0.003, 0.002], [0.006, -0.001, 0.009]]}